Electron affinities of radicals, calculated (isolated molecules, 298.15 K, machine-learned potential, ±0.03 eV)

radical: anion; electron affinity (eV)
- [CH2]C(=O)NCNC(=O)c1cccc(C)c1: [CH2-]C(=O)NCNC(=O)c1cccc(C)c1; 2.019
- CC(=O)[N]CNC(=O)c1cccc(C)c1: CC(=O)[N-]CNC(=O)c1cccc(C)c1; 3.247
- CC(=O)NC[N]C(=O)c1cccc(C)c1: CC(=O)NC[N-]C(=O)c1cccc(C)c1; 3.373
- [CH2]C(=O)NCNC(=O)c1cccc(C=O)c1: [CH2-]C(=O)NCNC(=O)c1cccc(C=O)c1; 2.274
- CC(=O)[N]CNC(=O)c1cccc(C=O)c1: CC(=O)[N-]CNC(=O)c1cccc(C=O)c1; 3.493
- CC(=O)NC[N]C(=O)c1cccc(C=O)c1: CC(=O)NC[N-]C(=O)c1cccc(C=O)c1; 3.689
- [CH2]C(=O)NCNC(=O)c1cccc(CN)c1: [CH2-]C(=O)NCNC(=O)c1cccc(CN)c1; 2.204
- CC(=O)[N]CNC(=O)c1cccc(CN)c1: CC(=O)[N-]CNC(=O)c1cccc(CN)c1; 3.296
- CC(=O)NC[N]C(=O)c1cccc(CN)c1: CC(=O)NC[N-]C(=O)c1cccc(CN)c1; 3.454
- CC(=O)NCNC(=O)c1cccc(C[NH])c1: CC(=O)NCNC(=O)c1cccc(C[NH-])c1; 1.345
- [CH2]C(=O)NCNC(=O)c1cccc(Cl)c1: [CH2-]C(=O)NCNC(=O)c1cccc(Cl)c1; 2.110
- CC(=O)NC[N]C(=O)c1cccc(Cl)c1: CC(=O)NC[N-]C(=O)c1cccc(Cl)c1; 3.598